Calculated deprotonation enthalpy by substituent (isolated molecules, 298.15 K, machine-learned potential, ±0.5 kcal/mol)

{"substituent": "nitro", "molecule": "COCSC[N+](=O)[O-]", "product": "COCS[CH-][N+](=O)[O-]", "deprotonation_enthalpy_kcal_per_mol": 344.7}
{"substituent": "formyl", "molecule": "COCSCC=O", "product": "COCS[CH-]C=O", "deprotonation_enthalpy_kcal_per_mol": 349.4}
{"substituent": "carboxy", "molecule": "COCSCC(=O)O", "product": "COCS[CH-]C(=O)O", "deprotonation_enthalpy_kcal_per_mol": 352.2}
{"substituent": "methylsulfonyl", "molecule": "COCSCS(C)(=O)=O", "product": "COCS[CH-]S(C)(=O)=O", "deprotonation_enthalpy_kcal_per_mol": 353.1}
{"substituent": "acetyl", "molecule": "COCSCC(C)=O", "product": "COCS[CH-]C(C)=O", "deprotonation_enthalpy_kcal_per_mol": 355.0}
{"substituent": "cyano", "molecule": "COCSCC#N", "product": "COCS[CH-]C#N", "deprotonation_enthalpy_kcal_per_mol": 355.5}
{"substituent": "methoxycarbonyl", "molecule": "COCSCC(=O)OC", "product": "COCS[CH-]C(=O)OC", "deprotonation_enthalpy_kcal_per_mol": 357.1}
{"substituent": "carbamoyl", "molecule": "COCSCC(N)=O", "product": "COCS[CH-]C(N)=O", "deprotonation_enthalpy_kcal_per_mol": 360.5}